# Bond lengths and angles, calculated (isolated molecules, atoms numbered as in the SMILES, hydrogens last)

## C#CN1CC[C@@H](F)C1

| bond | length (Å) |
| --- | --- |
| C1#C2 | 1.208 |
| C2-N3 | 1.341 |
| N3-C4 | 1.466 |
| C4-C5 | 1.520 |
| C5-C6 | 1.517 |
| C6-F7 | 1.395 |
| C6-C8 | 1.520 |
| C8-N3 | 1.471 |
| C1-H9 | 1.060 |
| C4-H10 | 1.087 |
| C4-H11 | 1.094 |
| C5-H12 | 1.086 |
| C5-H13 | 1.090 |
| C6-H14 | 1.087 |
| C8-H15 | 1.090 |
| C8-H16 | 1.090 |

| angle | value (degrees) |
| --- | --- |
| C1-C2-N3 | 179.1 |
| C2-N3-C4 | 118.8 |
| C2-N3-C8 | 118.6 |
| C4-N3-C8 | 110.4 |
| N3-C4-C5 | 101.6 |
| C4-C5-C6 | 102.4 |
| C5-C6-F7 | 108.3 |
| C5-C6-C8 | 104.7 |
| F7-C6-C8 | 108.8 |
| C6-C8-N3 | 104.3 |

## COc1ccc(SC)cc1CN

| bond | length (Å) |
| --- | --- |
| C1-O2 | 1.416 |
| O2-C3 | 1.362 |
| C3:C4 | 1.390 |
| C4:C5 | 1.395 |
| C5:C6 | 1.388 |
| C6-S7 | 1.770 |
| S7-C8 | 1.808 |
| C6:C9 | 1.399 |
| C9:C10 | 1.386 |
| C10-C11 | 1.508 |
| C11-N12 | 1.463 |
| C10:C3 | 1.405 |
| C1-H13 | 1.085 |
| C1-H14 | 1.091 |
| C1-H15 | 1.091 |
| C4-H16 | 1.079 |
| C5-H17 | 1.081 |
| C8-H18 | 1.087 |
| C8-H19 | 1.088 |
| C8-H20 | 1.087 |
| C9-H21 | 1.083 |
| C11-H22 | 1.089 |
| C11-H23 | 1.090 |
| N12-H24 | 1.012 |
| N12-H25 | 1.012 |

| angle | value (degrees) |
| --- | --- |
| C1-O2-C3 | 117.2 |
| O2-C3-C4 | 124.0 |
| O2-C3-C10 | 115.2 |
| C4-C3-C10 | 120.8 |
| C3-C4-C5 | 119.6 |
| C4-C5-C6 | 120.6 |
| C5-C6-S7 | 120.6 |
| C5-C6-C9 | 118.9 |
| S7-C6-C9 | 120.5 |
| C6-S7-C8 | 99.6 |
| C6-C9-C10 | 121.7 |
| C9-C10-C11 | 121.6 |
| C9-C10-C3 | 118.3 |
| C11-C10-C3 | 120.1 |

## CC(=O)CC1=CCC[C@@H]1C(=O)O

| bond | length (Å) |
| --- | --- |
| C1-C2 | 1.507 |
| C2=O3 | 1.210 |
| C2-C4 | 1.520 |
| C4-C5 | 1.490 |
| C5=C6 | 1.335 |
| C6-C7 | 1.503 |
| C7-C8 | 1.539 |
| C8-C9 | 1.533 |
| C9-C10 | 1.509 |
| C10=O11 | 1.203 |
| C10-O12 | 1.356 |
| C9-C5 | 1.523 |
| C1-H13 | 1.090 |
| C1-H14 | 1.085 |
| C1-H15 | 1.091 |
| C4-H16 | 1.094 |
| C4-H17 | 1.093 |
| C6-H18 | 1.082 |
| C7-H19 | 1.089 |
| C7-H20 | 1.092 |
| C8-H21 | 1.089 |
| C8-H22 | 1.087 |
| C9-H23 | 1.090 |
| O12-H24 | 0.966 |

| angle | value (degrees) |
| --- | --- |
| C1-C2-O3 | 122.1 |
| C1-C2-C4 | 115.7 |
| O3-C2-C4 | 122.2 |
| C2-C4-C5 | 113.7 |
| C4-C5-C6 | 126.9 |
| C4-C5-C9 | 122.7 |
| C6-C5-C9 | 110.4 |
| C5-C6-C7 | 112.7 |
| C6-C7-C8 | 102.7 |
| C7-C8-C9 | 105.5 |
| C8-C9-C10 | 112.3 |
| C8-C9-C5 | 103.1 |
| C10-C9-C5 | 109.1 |
| C9-C10-O11 | 126.5 |

## O=C(O)/C=C/C=C/C=C/CF

| bond | length (Å) |
| --- | --- |
| O1=C2 | 1.206 |
| C2-O3 | 1.351 |
| C2-C4 | 1.471 |
| C4=C5 | 1.343 |
| C5-C6 | 1.441 |
| C6=C7 | 1.348 |
| C7-C8 | 1.446 |
| C8=C9 | 1.339 |
| C9-C10 | 1.489 |
| C10-F11 | 1.382 |
| O3-H12 | 0.965 |
| C4-H13 | 1.081 |
| C5-H14 | 1.084 |
| C6-H15 | 1.085 |
| C7-H16 | 1.085 |
| C8-H17 | 1.083 |
| C9-H18 | 1.085 |
| C10-H19 | 1.091 |
| C10-H20 | 1.092 |

| angle | value (degrees) |
| --- | --- |
| O1-C2-O3 | 122.4 |
| O1-C2-C4 | 126.1 |
| O3-C2-C4 | 111.5 |
| C2-C4-C5 | 120.1 |
| C4-C5-C6 | 123.9 |
| C5-C6-C7 | 122.8 |
| C6-C7-C8 | 123.5 |
| C7-C8-C9 | 123.1 |
| C8-C9-C10 | 124.3 |
| C9-C10-F11 | 111.3 |

## O=C(O)/C=C/C=C/C=C\CF

| bond | length (Å) |
| --- | --- |
| O1=C2 | 1.206 |
| C2-O3 | 1.350 |
| C2-C4 | 1.472 |
| C4=C5 | 1.343 |
| C5-C6 | 1.442 |
| C6=C7 | 1.349 |
| C7-C8 | 1.447 |
| C8=C9 | 1.343 |
| C9-C10 | 1.489 |
| C10-F11 | 1.391 |
| O3-H12 | 0.965 |
| C4-H13 | 1.081 |
| C5-H14 | 1.084 |
| C6-H15 | 1.085 |
| C7-H16 | 1.083 |
| C8-H17 | 1.084 |
| C9-H18 | 1.083 |
| C10-H19 | 1.091 |
| C10-H20 | 1.087 |

| angle | value (degrees) |
| --- | --- |
| O1-C2-O3 | 122.6 |
| O1-C2-C4 | 126.0 |
| O3-C2-C4 | 111.5 |
| C2-C4-C5 | 120.0 |
| C4-C5-C6 | 124.0 |
| C5-C6-C7 | 122.6 |
| C6-C7-C8 | 122.8 |
| C7-C8-C9 | 126.4 |
| C8-C9-C10 | 126.2 |
| C9-C10-F11 | 109.1 |